Tautomeric equilibria, computed (gas phase, 298.15 K, ±0.3 to 0.7 kcal/mol):

tautomer A,tautomer B,ΔH (A to B) (kcal/mol),ΔG (A to B) (kcal/mol)
N#CC=C(S)OCF,N#CCC(=S)OCF,-6.3,-6.1
COC(=O)CC=C(O)O,COC(=O)CCC(=O)O,-24.3,-25.0
COC(O)=CCC(=O)O,COC(=O)CCC(=O)O,-25.3,-25.7
COC(O)=CC=C(O)O,COC(=O)CCC(=O)O,-46.7,-47.2
CN(C)C1CC(=[N+]([O-])O)C(=O)O1,CN(C)C1CC([N+](=O)[O-])C(=O)O1,-3.2,-3.9
CN(C)C1CC([N+](=O)[O-])=C(O)O1,CN(C)C1CC([N+](=O)[O-])C(=O)O1,-7.7,-8.3
C#CC(N)=Cc1ccc(C(F)(F)F)cc1,C#CC(=N)Cc1ccc(C(F)(F)F)cc1,1.6,1.4
CC(O)=CCC(F)CS(C)(=O)=O,CC(=O)CCC(F)CS(C)(=O)=O,-7.2,-8.8
C=C(O)CCC(F)CS(C)(=O)=O,CC(=O)CCC(F)CS(C)(=O)=O,-12.3,-13.8
OC(=Cc1ccco1)COc1ccccc1,O=C(COc1ccccc1)Cc1ccco1,-2.8,-3.3
OC(=COc1ccccc1)Cc1ccco1,O=C(COc1ccccc1)Cc1ccco1,-6.9,-6.7
O=C(CCF)OC(O)=CBr,O=C(CBr)OC(=O)CCF,-16.5,-16.5
OC(=CBr)OC(O)=CCF,O=C(CBr)OC(=O)CCF,-39.3,-39.9
O=C(CBr)OC(O)=CCF,O=C(CBr)OC(=O)CCF,-17.4,-17.7
C=NC(O)=CCCO,C=NC(=O)CCCO,-14.1,-14.2
C=C(O)OOC(=O)Cc1ccccc1,CC(=O)OOC(=O)Cc1ccccc1,-23.1,-24.1
CC(=O)OOC(O)=Cc1ccccc1,CC(=O)OOC(=O)Cc1ccccc1,-18.8,-18.7
CSC1CC(Br)CC=C1O,CSC1CC(Br)CCC1=O,-8.1,-8.2
CSC1=C(O)CCC(Br)C1,CSC1CC(Br)CCC1=O,-2.3,-2.3
CC(O)=COCCl,CC(=O)COCCl,-7.8,-8.3
C=C(O)COCCl,CC(=O)COCCl,-10.3,-11.2
C=C(O)CC(=O)OC=C(O)OC,COC(=O)COC(=O)CC(C)=O,-40.7,-40.5
C=C(O)CC(=O)OCC(=O)OC,COC(=O)COC(=O)CC(C)=O,-11.2,-11.9
C=C(O)C=C(O)OC=C(O)OC,COC(=O)COC(=O)CC(C)=O,-57.7,-58.2
COC(=O)COC(=O)C=C(C)O,COC(=O)COC(=O)CC(C)=O,0.1,-0.3